**Reaction energies (calculated, gas phase, 298.15 K, ±0.6 kcal/mol)**

reaction	type	ΔH (kcal/mol)	ΔG (kcal/mol)
C=Cc1ncccc1C(C)(C)C + hydrogen bromide (Br) -> CC(C)(C)c1cccnc1CCBr	addition of hydrogen bromide to the C=C bond	-16.3	-5.5
C=Cc1ncccc1C(C)(C)C + hydrogen bromide (Br) -> CC(Br)c1ncccc1C(C)(C)C	addition of hydrogen bromide to the C=C bond	-16.9	-5.9
O=C1CC(CF)C(=O)N1 + chlorine (ClCl) -> O=C1NC(=O)C(CF)C1Cl + hydrogen chloride (Cl)	chlorination of a saturated carbon	-24.6	-24.0
O=C1CC(CF)C(=O)N1 + methane (C) -> CC1CC(=O)NC1=O + fluoromethane (CF)	exchange of groups with methane	5.0	3.6
CSC1CSCCC1F + hydrogen peroxide (OO) -> CSC1CS(=O)CCC1F + water (O)	oxidation of the sulfur atom with hydrogen peroxide	-52.8	-51.4
CSC1CSCCC1F + hydrogen peroxide (OO) -> CS(=O)C1CSCCC1F + water (O)	oxidation of the sulfur atom with hydrogen peroxide	-51.4	-49.7
CCN(C)C=CC(=O)O + chlorine (ClCl) -> CC(Cl)N(C)C=CC(=O)O + hydrogen chloride (Cl)	chlorination of a saturated carbon	-32.2	-31.1
CCN(C)C=CC(=O)O + 1,3-butadiene (C=CC=C) -> CCN(C)C1CC=CCC1C(=O)O	Diels-Alder reaction with 1,3-butadiene	-28.3	-12.5